Bond strengths (calculated, gas phase, 298.15 K, ±0.5 kcal/mol)

CC(=O)C1CCC(C#N)C1

bond	radicals formed	bond dissociation enthalpy (kcal/mol)
C-C	CC(=O)C1C[CH]CC1 + [C]#N	118.5
C-H	CC(=O)C1C[CH]C(C#N)C1 + hydrogen atom, [H]	98.4
C-H	CC(=O)C1[CH]C(C#N)CC1 + hydrogen atom, [H]	98.3
C-H	CC(=O)C1[CH]CC(C#N)C1 + hydrogen atom, [H]	97.6
C-H	[CH2]C(=O)C1CCC(C#N)C1 + hydrogen atom, [H]	96.4
C-H	CC(=O)C1CC[C](C#N)C1 + hydrogen atom, [H]	89.3
C-H	CC(=O)[C]1CCC(C#N)C1 + hydrogen atom, [H]	88.0
C-C	methyl radical, [CH3] + N#CC1CCC([C]=O)C1	85.5
C-C	acetyl radical, C[C]=O + N#CC1C[CH]CC1	80.6

CN=CCC(C)(C)C

bond	radicals formed	bond dissociation enthalpy (kcal/mol)
C-H	[CH2]C(C)(C)CC=NC + hydrogen atom, [H]	102.3
C-H	CN=[C]CC(C)(C)C + hydrogen atom, [H]	96.0
C-C	[CH]=NC + [CH2]C(C)(C)C	89.9
C-H	CN=C[CH]C(C)(C)C + hydrogen atom, [H]	88.8
C-H	[CH2]N=CCC(C)(C)C + hydrogen atom, [H]	88.7
C-C	CN=CC[C](C)C + methyl radical, [CH3]	87.3
C-C	[CH2]C=NC + tert-butyl radical, C[C](C)C	75.3
C-N	methyl radical, [CH3] + CC(C)(C)CC=[N]	73.8

C#Cc1ccc(C#N)nc1

bond	radicals formed	bond dissociation enthalpy (kcal/mol)
C-C	[C]#C + N#Cc1cc[c]cn1	140.0
C-H	[C]#Cc1ccc(C#N)nc1 + hydrogen atom, [H]	132.8
C-C	C#Cc1cc[c]nc1 + [C]#N	126.0
C-H	C#Cc1c[c]c(C#N)nc1 + hydrogen atom, [H]	114.7
C-H	C#Cc1[c]cc(C#N)nc1 + hydrogen atom, [H]	114.3
C-H	C#Cc1[c]nc(C#N)cc1 + hydrogen atom, [H]	109.2